Isomers of C10H20N2O2, calculated (isolated molecules, 298.15 K, ±0.6 kcal/mol)

isomer	relative enthalpy (kcal/mol)
CC(=O)CCNC(=O)[C@H](N)C(C)(C)C	0.0
CCO[C@H]1C[C@@H](N)CC[C@H](C(N)=O)C1	11.7
CC(=O)N[C@H]1CN(C(C)(C)C)CCO1	17.1
CC(=O)NN1CCO[C@H](C(C)(C)C)C1	33.3
ON[C@H]1CC[C@H]2[C@H](O)CCC[C@@H]2NC1	55.3